Isomers, calculated (isolated molecules, 298.15 K, ±0.3 kcal/mol)

C6H9NOS

isomer: relative enthalpy (kcal/mol)
C/C(=C/[S@@](C)=O)CC#N: 36.6
N#C[C@@](O)(S)CC1CC1: 32.6
C=CC[C@@](O)(C#N)SC: 27.7
C=CCC[C@@](O)(S)C#N: 27.0
N#CCC(=S)CCCO: 22.6
NC(=O)CC(=S)C1CC1: 15.3
C=CC(=S)CNC(C)=O: 14.0
C=CCCC(=S)C(N)=O: 13.6
C=CCC(=S)CC(N)=O: 12.9
C=CCC(=S)NC(C)=O: 9.3
N[C@@H](O)Cc1cccs1: 2.3
C[C@@](N)(O)c1cccs1: 0.0

C5H9N2O4P

CP(C)CC(=O)O/N=C\[N+](=O)[O-]: 0.7
CP(C)CC(=O)O/N=C/[N+](=O)[O-]: 0.0